Computed conformers of Nc1ccc2cccc(CO)c2c1 (isolated molecules, atoms numbered as in the SMILES, hydrogens last, machine-learned potential, ±0.4 kJ/mol)

conformer: shape, ΔE (kJ/mol)
- 1: H14-N1-C2-C3 -161°; C8-C9-C10-O11 116°; C9-C10-O11-H23 -48°, 0.0
- 2: H14-N1-C2-C3 158°; C8-C9-C10-O11 -1°; C9-C10-O11-H23 178°, 7.0
- 3: H14-N1-C2-C3 30°; C8-C9-C10-O11 -114°; C9-C10-O11-H23 176°, 7.5